## Vibrations of O=C(Nc1nnno1)[C@]1(F)CC[C@@H]1C(F)(F)F, C7H6F4N4O2 (calculated, gas phase, harmonic)

Harmonic vibrations (cm^-1): 25, 39, 44, 86, 92, 122, 128, 184, 223, 243, 285, 302, 330, 356, 368, 443, 470, 515, 558, 587, 606, 618, 627, 673, 699, 761, 768, 780, 802, 854, 934, 941, 978, 1003, 1014, 1034, 1076, 1104, 1118, 1141, 1163, 1202, 1211, 1223, 1254, 1268, 1295, 1310, 1324, 1429, 1433, 1458, 1477, 1506, 1512, 1634, 1805, 3096, 3102, 3107, 3170, 3179, 3615
Zero-point energy: 393 kJ/mol
Entropy at 298.15 K (vibrations below 60 cm^-1 counted as 60): 509.9 J/(mol K)
Rotational constants (GHz): 0.832, 0.312, 0.280